# Geometry, calculated (isolated molecules, Å, at the energy minimum)

30
C9H17NO3
C 2.638 2.005 -0.009
H 1.787 -0.666 1.405
C -1.675 -1.763 2.469
H 1.553 -0.864 -3.095
H -1.395 -2.723 2.040
H -2.707 -1.797 2.807
C -0.349 0.064 -0.604
N -0.696 -0.866 0.449
H 1.728 0.710 -2.297
C 1.031 -0.092 -2.539
H 0.210 0.301 -3.138
H -1.723 -1.398 -2.264
H 2.827 0.565 2.125
O 0.545 -0.720 -1.361
C -1.522 -0.613 1.501
C 1.849 0.386 1.683
H 3.625 1.982 0.433
C -2.297 -0.600 -1.794
H -0.290 -1.780 0.352
C 1.639 1.272 0.489
H 1.084 0.568 2.439
C 0.258 1.373 -0.098
O -2.078 0.455 1.677
H -1.043 -1.569 3.335
H -2.877 -1.007 -0.966
H -2.972 -0.161 -2.521
H 2.490 2.654 -0.862
H -0.444 1.762 0.640
O -1.456 0.455 -1.357
H 0.261 2.066 -0.938

Structure: C=C(C)CC(NC(C)=O)(OC)OC

28
C8H16O3S
H 1.110 -2.653 -0.720
O 1.047 -0.586 -0.918
C 0.278 2.499 1.576
H 2.458 0.230 2.249
H 0.922 3.344 1.777
O -0.985 -1.452 -0.537
O -2.089 1.543 -0.748
H -2.111 -1.704 1.201
C 1.697 -1.773 -0.472
H 2.648 -1.800 -0.994
C 2.256 1.004 1.505
C -0.186 -0.327 -0.334
H 1.881 -1.746 0.603
H 2.651 0.653 0.552
H -0.190 -0.210 -3.181
H 0.159 -0.762 1.724
H -2.818 -0.604 -0.013
S -0.772 1.155 -1.330
H -1.479 0.974 -3.550
C -1.115 0.243 -2.832
H -0.785 2.682 1.491
C 0.784 1.275 1.408
C -2.244 -1.515 0.136
H -2.764 -2.358 -0.309
H -1.868 -0.512 -2.630
H 2.796 1.904 1.793
H -1.146 0.384 1.422
C -0.133 0.110 1.131

Structure: C=C(C)CC(OC)(OC)[S@@](C)=O